**Computed reaction thermochemistry (gas phase, 298.15 K, ±4 kJ/mol)**

| reaction | type | heat of reaction (kJ/mol) |
| --- | --- | --- |
| CCCNS(=O)(=O)c1cccc(N(C)C)c1 + chlorine (ClCl) → CN(C)c1cccc(S(=O)(=O)NCCCCl)c1 + hydrogen chloride (Cl) | chlorination of a saturated carbon | -121.7 |
| CCCNS(=O)(=O)c1cccc(N(C)C)c1 + methane (C) → propane (CCC) + CNS(=O)(=O)c1cccc(N(C)C)c1 | exchange of groups with methane | 19.4 |